# Calculated reaction enthalpies from bond strengths (gas phase, 298.15 K, bond dissociation enthalpies in kJ/mol, ±2 kJ/mol)

C=CCC(C)C(=O)O + methane, C -> ethane, CC + C=CCCC(=O)O: ΔH 15.4 kJ/mol
  broken: C-C in C=CCC(C)C(=O)O 349.2, C-H in methane, C 438.0
  formed: C-C in ethane, CC 376.5, C-H in C=CCCC(=O)O 395.3

C=C(C)CCCl + chloromethane, CCl -> methane, C + C=C(C)C(Cl)CCl: ΔH -24.7 kJ/mol
  broken: H-C in C=C(C)CCCl 360.8, C-Cl in chloromethane, CCl 349.7
  formed: H-C in methane, C 438.0, C-Cl in C=C(C)C(Cl)CCl 297.2